**Electron affinities of radicals (computed, isolated molecules, 298.15 K, from a machine-learned potential, ±0.5 kcal/mol)**

| radical | anion | electron affinity (kcal/mol) |
| --- | --- | --- |
| COC(=O)CC=C[CH]C#N | COC(=O)CC=C[CH-]C#N | 42.6 |
| COC(=O)[CH]C=CCC#N | COC(=O)[CH-]C=CCC#N | 50.7 |